## Calculated enthalpies of isomers of C13H23N3O (gas phase, 298.15 K, from a machine-learned potential, ±0.012 eV)

isomer: ΔH relative to the lowest isomer listed (eV)
CN[C@]1(C#N)CCCC[C@H]2CCO[C@@]2(CN)C1: 0.023
CN[C@]1(C#N)CCCC[C@@H]2CCO[C@]2(CN)C1: 0.019
CN[C@]1(C#N)CCCC[C@H]2CCO[C@]2(CN)C1: 0.010
CN[C@]1(C#N)CCCC[C@@H]2CCO[C@@]2(CN)C1: 0.000